**Isomers of C6H11BrO3S (calculated, isolated molecules, 298.15 K, ±0.9 kJ/mol)**

isomer: relative enthalpy (kJ/mol)
CC(=O)OCC[C@H](Br)[S@](C)=O: 5.6
CC(=O)OCC[C@H](Br)[S@@](C)=O: 0.0